Calculated geometry and vibrations (isolated molecules, Å, at the energy minimum)

CC(C)c1cccc(C(=O)NCS)c1, C11H15NOS:

Vibrational wavenumbers, cm⁻¹: 28, 36, 54, 80, 117, 122, 172, 206, 235, 260, 273, 306, 322, 336, 340, 418, 430, 466, 492, 516, 567, 598, 670, 691, 713, 738, 772, 804, 822, 880, 926, 929, 934, 947, 975, 996, 1016, 1048, 1074, 1093, 1112, 1141, 1153, 1185, 1190, 1234, 1272, 1296, 1317, 1338, 1348, 1351, 1383, 1404, 1422, 1464, 1469, 1493, 1498, 1510, 1511, 1523, 1540, 1632, 1655, 1729, 2705, 3033, 3034, 3036, 3102, 3108, 3113, 3116, 3118, 3170, 3172, 3185, 3192, 3202, 3634
Zero-point energy: 6.540 eV
Entropy at 298.15 K (vibrations below 60 cm^-1 counted as 60): 506.8 J/(mol K)
Rotational constants (GHz): 1.133, 0.284, 0.251

29
CC(C)c1cccc(C(=O)NCS)c1 C11H15NOS
H 4.255 3.058 -1.187
C 1.447 -2.186 0.352
H 3.129 0.976 -1.190
H -0.300 -3.402 0.619
H 2.964 3.729 -0.176
H -2.966 -0.015 -0.819
C 1.050 0.170 0.076
H 2.130 -3.021 0.426
H 1.212 3.896 -1.972
O 0.804 2.535 0.171
H -2.718 -1.581 -1.590
H -2.718 0.184 1.755
H -2.316 -1.252 2.695
H -3.906 -1.108 1.935
H -0.974 0.807 0.159
C -2.844 -0.898 1.810
H -4.141 -1.305 -0.577
S 2.428 3.762 -2.514
C 0.076 -2.398 0.467
C -0.317 -0.052 0.207
H -2.459 -2.646 0.643
C -0.824 -1.336 0.398
C 1.500 1.579 -0.129
C 1.939 -0.904 0.155
H 3.007 -0.742 0.100
C 3.183 3.069 -1.008
C -2.310 -1.568 0.545
N 2.747 1.743 -0.665
C -3.078 -1.091 -0.686

C=C[C@H](CCC(F)(F)F)CC1CC1, C10H15F3:

Vibrational wavenumbers, cm⁻¹: 22, 38, 61, 71, 75, 108, 140, 169, 224, 269, 300, 313, 367, 394, 415, 452, 524, 544, 579, 658, 693, 778, 784, 814, 833, 855, 874, 902, 939, 944, 992, 995, 1024, 1044, 1054, 1067, 1076, 1081, 1122, 1140, 1160, 1196, 1202, 1204, 1230, 1256, 1271, 1287, 1303, 1317, 1337, 1347, 1368, 1378, 1429, 1430, 1465, 1474, 1486, 1488, 1506, 1519, 1692, 3014, 3021, 3042, 3062, 3071, 3098, 3126, 3129, 3140, 3143, 3146, 3166, 3227, 3234, 3241
Zero-point energy: 6.381 eV
Entropy at 298.15 K (vibrations below 60 cm^-1 counted as 60): 498.6 J/(mol K)
Rotational constants (GHz): 1.084, 0.372, 0.307

28
C=C[C@H](CCC(F)(F)F)CC1CC1 C10H15F3
C -0.483 -1.577 -1.718
H -0.815 2.943 0.970
C 0.174 3.029 0.544
C -0.956 -1.375 1.253
H 1.209 -1.476 -0.394
C 0.550 0.595 1.339
F -0.541 -2.780 -3.736
H -2.990 -0.868 1.045
C 0.416 -0.816 -0.754
C -0.357 -0.263 0.447
F 0.843 -1.134 -3.619
H -1.169 0.372 0.076
H -2.631 -2.364 2.069
H 0.235 3.634 -0.347
H 0.896 0.004 -1.287
H -0.959 -2.425 -1.229
H 1.767 1.678 -0.151
H 1.121 2.994 2.554
C 0.267 -2.111 -2.904
C 1.079 1.835 0.668
C 1.339 3.058 1.498
H -0.021 0.895 2.221
H -1.272 -0.930 -2.104
H 2.185 3.678 1.244
F 1.243 -2.955 -2.542
H 1.380 -0.020 1.699
C -2.260 -1.547 1.467
H -0.250 -2.076 1.691